# Conformers of CC(C)(C)CNC(=O)NCCl (computed, gas phase, atoms numbered as in the SMILES, hydrogens last, ±0.4 kJ/mol)

conformer  shape                                                                                         energy above the lowest (kJ/mol)
1          C1-C2-C5-N6 -61°; C2-C5-N6-C7 102°; C5-N6-C7-O8 -2°; N6-C7-N9-C10 163°; C7-N9-C10-Cl11 -81°   0.00
2          C1-C2-C5-N6 62°; C2-C5-N6-C7 98°; C5-N6-C7-O8 5°; N6-C7-N9-C10 -165°; C7-N9-C10-Cl11 82°      0.41
3          C1-C2-C5-N6 -61°; C2-C5-N6-C7 -106°; C5-N6-C7-O8 3°; N6-C7-N9-C10 -1°; C7-N9-C10-Cl11 73°     1.63
4          C1-C2-C5-N6 178°; C2-C5-N6-C7 107°; C5-N6-C7-O8 164°; N6-C7-N9-C10 165°; C7-N9-C10-Cl11 -87°  9.07